## Calculated enthalpies of isomers (gas phase, 298.15 K)

### C9H9NOS (±0.01 eV)

| isomer | relative enthalpy (eV) |
| --- | --- |
| N#CC/C=C/[C@@H](O)c1cccs1 | 0.000 |
| N#CC/C=C\[C@@H](O)c1cccs1 | 0.122 |

### C11H10FNO (±0.01 eV)

| isomer | relative enthalpy (eV) |
| --- | --- |
| N#Cc1ccc(C/C(O)=C/CF)cc1 | 0.000 |
| N#Cc1ccc(C/C(O)=C\CF)cc1 | 0.062 |

### C12H22N2O2 (±0.03 eV)

| isomer | relative enthalpy (eV) |
| --- | --- |
| C[C@@H]1[C@@H]2C[C@@H]3CCN[C@@H]3O[C@H]2CC[C@@H]1NO | 1.715 |
| ONC[C@@H]1NCO[C@@H]2CC[C@H]3CCC[C@H]3[C@@H]12 | 1.794 |
| CN[C@@H]1CC[C@H]2CCCN(C(=O)OC)[C@@]21C | 0.000 |
| O=C(O[C@@H]1CCCNCC1)[C@H]1CCCNC1 | 0.261 |
| CC(C)[C@@H]1C[C@@H]2CCCN[C@H]2C[C@H]1[N+](=O)[O-] | 2.217 |
| CC/C(=N\O)[C@@H]1CN(CCO)[C@H]2CCC[C@@H]12 | 1.879 |